Calculated geometry (isolated molecules, Å, at the energy minimum)

18
C7H9NO
H -0.8628 2.1626 0.2322
C 1.1537 1.5758 0.9601
C -0.1716 0.5714 -0.8851
H -0.5924 -2.3268 -3.6371
H 1.5324 2.5960 0.9722
C -0.8438 -1.6529 -1.6541
H -1.1966 -1.8974 -0.6598
H 1.9535 0.9326 0.5923
H 0.0760 -0.0661 -2.8369
C 0.9147 1.1963 2.4157
C -0.2764 -0.3230 -1.8434
C -0.0504 1.4623 0.0657
H -0.6190 -0.0703 1.8717
C -0.9384 -2.5535 -2.6377
H -1.3633 -3.5303 -2.4646
N -0.0687 0.2869 2.6287
O 1.5910 1.6589 3.3126
H -0.2377 -0.0224 3.5675

Structure: C=CC=C=CCC(N)=O